# Computed reaction enthalpies from bond strengths (isolated molecules, 298.15 K, bond dissociation enthalpies in kcal/mol, ±0.5 kcal/mol)

C=C(C)C(Cl)CCCN + [H][H] (hydrogen) -> C (methane) + C=CC(Cl)CCCN
Broken: C-C in C=C(C)C(Cl)CCCN 101.4, H-H in [H][H] (hydrogen) 104.1
Formed: C-H in C (methane) 104.7, C-H in C=CC(Cl)CCCN 109.8
ΔH = 205.5 - 214.5 = -9.0 kcal/mol